# Computed bonds broken and formed (gas phase, 298.15 K, bond dissociation enthalpies in kJ/mol, ±1.9 kJ/mol)

C#CCC1COO1 + O (water) → OC1COO1 + C#CC (propyne)
Broken: C-C in C#CCC1COO1 324.2, O-H in O (water) 496.4
Formed: C-O in OC1COO1 422.8, C-H in C#CC (propyne) 382.9
ΔH = 820.6 - 805.7 = 14.9 kJ/mol